Bond lengths and angles (calculated, gas phase, atoms numbered as in the SMILES, hydrogens last)

C[C@](CCCO)(COC(F)(F)F)N(O)[C@H]1C[C@@H]2NCC[C@@H]2CN1

{"bond": "C1-C2", "length_angstrom": 1.532}
{"bond": "C2-C3", "length_angstrom": 1.544}
{"bond": "C3-C4", "length_angstrom": 1.535}
{"bond": "C4-C5", "length_angstrom": 1.519}
{"bond": "C5-O6", "length_angstrom": 1.424}
{"bond": "C2-C7", "length_angstrom": 1.528}
{"bond": "C7-O8", "length_angstrom": 1.443}
{"bond": "O8-C9", "length_angstrom": 1.334}
{"bond": "C9-F10", "length_angstrom": 1.340}
{"bond": "C9-F11", "length_angstrom": 1.322}
{"bond": "C9-F12", "length_angstrom": 1.339}
{"bond": "C2-N13", "length_angstrom": 1.489}
{"bond": "N13-O14", "length_angstrom": 1.433}
{"bond": "N13-C15", "length_angstrom": 1.474}
{"bond": "C15-C16", "length_angstrom": 1.521}
{"bond": "C16-C17", "length_angstrom": 1.522}
{"bond": "C17-N18", "length_angstrom": 1.460}
{"bond": "N18-C19", "length_angstrom": 1.467}
{"bond": "C19-C20", "length_angstrom": 1.545}
{"bond": "C20-C21", "length_angstrom": 1.538}
{"bond": "C21-C22", "length_angstrom": 1.524}
{"bond": "C22-N23", "length_angstrom": 1.464}
{"bond": "N23-C15", "length_angstrom": 1.458}
{"bond": "C21-C17", "length_angstrom": 1.530}
{"bond": "C1-H24", "length_angstrom": 1.086}
{"bond": "C1-H25", "length_angstrom": 1.087}
{"bond": "C1-H26", "length_angstrom": 1.088}
{"bond": "C3-H27", "length_angstrom": 1.091}
{"bond": "C3-H28", "length_angstrom": 1.088}
{"bond": "C4-H29", "length_angstrom": 1.093}
{"bond": "C4-H30", "length_angstrom": 1.091}
{"bond": "C5-H31", "length_angstrom": 1.092}
{"bond": "C5-H32", "length_angstrom": 1.092}
{"bond": "O6-H33", "length_angstrom": 0.972}
{"bond": "C7-H34", "length_angstrom": 1.086}
{"bond": "C7-H35", "length_angstrom": 1.085}
{"bond": "O14-H36", "length_angstrom": 0.970}
{"bond": "C15-H37", "length_angstrom": 1.095}
{"bond": "C16-H38", "length_angstrom": 1.091}
{"bond": "C16-H39", "length_angstrom": 1.089}
{"bond": "C17-H40", "length_angstrom": 1.102}
{"bond": "N18-H41", "length_angstrom": 1.011}
{"bond": "C19-H42", "length_angstrom": 1.088}
{"bond": "C19-H43", "length_angstrom": 1.096}
{"bond": "C20-H44", "length_angstrom": 1.088}
{"bond": "C20-H45", "length_angstrom": 1.090}
{"bond": "C21-H46", "length_angstrom": 1.090}
{"bond": "C22-H47", "length_angstrom": 1.098}
{"bond": "C22-H48", "length_angstrom": 1.090}
{"bond": "N23-H49", "length_angstrom": 1.014}

{"angle": "C1-C2-C3", "value_degrees": 107.2}
{"angle": "C1-C2-C7", "value_degrees": 109.9}
{"angle": "C1-C2-N13", "value_degrees": 114.4}
{"angle": "C3-C2-C7", "value_degrees": 110.2}
{"angle": "C3-C2-N13", "value_degrees": 107.0}
{"angle": "C7-C2-N13", "value_degrees": 108.1}
{"angle": "C2-C3-C4", "value_degrees": 117.6}
{"angle": "C3-C4-C5", "value_degrees": 115.1}
{"angle": "C4-C5-O6", "value_degrees": 113.1}
{"angle": "C2-C7-O8", "value_degrees": 106.3}
{"angle": "C7-O8-C9", "value_degrees": 114.6}
{"angle": "O8-C9-F10", "value_degrees": 112.7}
{"angle": "O8-C9-F11", "value_degrees": 108.4}
{"angle": "O8-C9-F12", "value_degrees": 112.8}

C[C@H](CCCO)C1(C)CSC1

{"bond": "C1-C2", "length_angstrom": 1.526}
{"bond": "C2-C3", "length_angstrom": 1.528}
{"bond": "C3-C4", "length_angstrom": 1.523}
{"bond": "C4-C5", "length_angstrom": 1.518}
{"bond": "C5-O6", "length_angstrom": 1.421}
{"bond": "C2-C7", "length_angstrom": 1.533}
{"bond": "C7-C8", "length_angstrom": 1.522}
{"bond": "C7-C9", "length_angstrom": 1.548}
{"bond": "C9-S10", "length_angstrom": 1.830}
{"bond": "S10-C11", "length_angstrom": 1.830}
{"bond": "C11-C7", "length_angstrom": 1.549}
{"bond": "C1-H12", "length_angstrom": 1.089}
{"bond": "C1-H13", "length_angstrom": 1.091}
{"bond": "C1-H14", "length_angstrom": 1.091}
{"bond": "C2-H15", "length_angstrom": 1.097}
{"bond": "C3-H16", "length_angstrom": 1.095}
{"bond": "C3-H17", "length_angstrom": 1.091}
{"bond": "C4-H18", "length_angstrom": 1.094}
{"bond": "C4-H19", "length_angstrom": 1.094}
{"bond": "C5-H20", "length_angstrom": 1.093}
{"bond": "C5-H21", "length_angstrom": 1.090}
{"bond": "O6-H22", "length_angstrom": 0.959}
{"bond": "C8-H23", "length_angstrom": 1.091}
{"bond": "C8-H24", "length_angstrom": 1.090}
{"bond": "C8-H25", "length_angstrom": 1.090}
{"bond": "C9-H26", "length_angstrom": 1.089}
{"bond": "C9-H27", "length_angstrom": 1.088}
{"bond": "C11-H28", "length_angstrom": 1.089}
{"bond": "C11-H29", "length_angstrom": 1.088}

{"angle": "C1-C2-C3", "value_degrees": 111.9}
{"angle": "C1-C2-C7", "value_degrees": 111.6}
{"angle": "C3-C2-C7", "value_degrees": 111.8}
{"angle": "C2-C3-C4", "value_degrees": 113.7}
{"angle": "C3-C4-C5", "value_degrees": 112.7}
{"angle": "C4-C5-O6", "value_degrees": 112.8}
{"angle": "C2-C7-C8", "value_degrees": 113.5}
{"angle": "C2-C7-C9", "value_degrees": 113.5}
{"angle": "C2-C7-C11", "value_degrees": 113.3}
{"angle": "C8-C7-C9", "value_degrees": 110.0}
{"angle": "C8-C7-C11", "value_degrees": 109.9}
{"angle": "C9-C7-C11", "value_degrees": 95.2}
{"angle": "C7-C9-S10", "value_degrees": 91.8}
{"angle": "C9-S10-C11", "value_degrees": 77.4}

C[C@H](CCCO)[C@@]1(C=O)CC[C@@H]1N(C)c1cnn[nH]1

{"bond": "C1-C2", "length_angstrom": 1.527}
{"bond": "C2-C3", "length_angstrom": 1.531}
{"bond": "C3-C4", "length_angstrom": 1.527}
{"bond": "C4-C5", "length_angstrom": 1.513}
{"bond": "C5-O6", "length_angstrom": 1.429}
{"bond": "C2-C7", "length_angstrom": 1.542}
{"bond": "C7-C8", "length_angstrom": 1.513}
{"bond": "C8=O9", "length_angstrom": 1.207}
{"bond": "C7-C10", "length_angstrom": 1.547}
{"bond": "C10-C11", "length_angstrom": 1.545}
{"bond": "C11-C12", "length_angstrom": 1.544}
{"bond": "C12-N13", "length_angstrom": 1.448}
{"bond": "N13-C14", "length_angstrom": 1.455}
{"bond": "N13-C15", "length_angstrom": 1.386}
{"bond": "C15:C16", "length_angstrom": 1.381}
{"bond": "C16:N17", "length_angstrom": 1.362}
{"bond": "N17:N18", "length_angstrom": 1.295}
{"bond": "N18:N19", "length_angstrom": 1.356}
{"bond": "C12-C7", "length_angstrom": 1.567}
{"bond": "N19:C15", "length_angstrom": 1.351}
{"bond": "C1-H20", "length_angstrom": 1.090}
{"bond": "C1-H21", "length_angstrom": 1.090}
{"bond": "C1-H22", "length_angstrom": 1.090}
{"bond": "C2-H23", "length_angstrom": 1.097}
{"bond": "C3-H24", "length_angstrom": 1.094}
{"bond": "C3-H25", "length_angstrom": 1.091}
{"bond": "C4-H26", "length_angstrom": 1.091}
{"bond": "C4-H27", "length_angstrom": 1.091}
{"bond": "C5-H28", "length_angstrom": 1.091}
{"bond": "C5-H29", "length_angstrom": 1.093}
{"bond": "O6-H30", "length_angstrom": 0.959}
{"bond": "C8-H31", "length_angstrom": 1.106}
{"bond": "C10-H32", "length_angstrom": 1.087}
{"bond": "C10-H33", "length_angstrom": 1.086}
{"bond": "C11-H34", "length_angstrom": 1.087}
{"bond": "C11-H35", "length_angstrom": 1.088}
{"bond": "C12-H36", "length_angstrom": 1.087}
{"bond": "C14-H37", "length_angstrom": 1.088}
{"bond": "C14-H38", "length_angstrom": 1.095}
{"bond": "C14-H39", "length_angstrom": 1.085}
{"bond": "C16-H40", "length_angstrom": 1.073}
{"bond": "N19-H41", "length_angstrom": 1.013}

{"angle": "C1-C2-C3", "value_degrees": 112.5}
{"angle": "C1-C2-C7", "value_degrees": 109.9}
{"angle": "C3-C2-C7", "value_degrees": 115.8}
{"angle": "C2-C3-C4", "value_degrees": 117.0}
{"angle": "C3-C4-C5", "value_degrees": 111.7}
{"angle": "C4-C5-O6", "value_degrees": 107.3}
{"angle": "C2-C7-C8", "value_degrees": 106.0}
{"angle": "C2-C7-C10", "value_degrees": 122.2}
{"angle": "C2-C7-C12", "value_degrees": 120.1}
{"angle": "C8-C7-C10", "value_degrees": 110.0}
{"angle": "C8-C7-C12", "value_degrees": 110.7}
{"angle": "C10-C7-C12", "value_degrees": 86.8}
{"angle": "C7-C8-O9", "value_degrees": 125.5}
{"angle": "C7-C10-C11", "value_degrees": 89.1}

C[C@H](CCCO)[C@H]1CC[C@]2(P(C)C)CCCC[C@H]2C[C@H](Cl)C1

{"bond": "C1-C2", "length_angstrom": 1.529}
{"bond": "C2-C3", "length_angstrom": 1.535}
{"bond": "C3-C4", "length_angstrom": 1.524}
{"bond": "C4-C5", "length_angstrom": 1.519}
{"bond": "C5-O6", "length_angstrom": 1.421}
{"bond": "C2-C7", "length_angstrom": 1.541}
{"bond": "C7-C8", "length_angstrom": 1.542}
{"bond": "C8-C9", "length_angstrom": 1.540}
{"bond": "C9-C10", "length_angstrom": 1.552}
{"bond": "C10-P11", "length_angstrom": 1.896}
{"bond": "P11-C12", "length_angstrom": 1.842}
{"bond": "P11-C13", "length_angstrom": 1.841}
{"bond": "C10-C14", "length_angstrom": 1.544}
{"bond": "C14-C15", "length_angstrom": 1.528}
{"bond": "C15-C16", "length_angstrom": 1.522}
{"bond": "C16-C17", "length_angstrom": 1.521}
{"bond": "C17-C18", "length_angstrom": 1.529}
{"bond": "C18-C19", "length_angstrom": 1.539}
{"bond": "C19-C20", "length_angstrom": 1.518}
{"bond": "C20-Cl21", "length_angstrom": 1.813}
{"bond": "C20-C22", "length_angstrom": 1.518}
{"bond": "C22-C7", "length_angstrom": 1.535}
{"bond": "C18-C10", "length_angstrom": 1.552}
{"bond": "C1-H23", "length_angstrom": 1.090}
{"bond": "C1-H24", "length_angstrom": 1.091}
{"bond": "C1-H25", "length_angstrom": 1.089}
{"bond": "C2-H26", "length_angstrom": 1.097}
{"bond": "C3-H27", "length_angstrom": 1.091}
{"bond": "C3-H28", "length_angstrom": 1.092}
{"bond": "C4-H29", "length_angstrom": 1.094}
{"bond": "C4-H30", "length_angstrom": 1.094}
{"bond": "C5-H31", "length_angstrom": 1.090}
{"bond": "C5-H32", "length_angstrom": 1.093}
{"bond": "O6-H33", "length_angstrom": 0.959}
{"bond": "C7-H34", "length_angstrom": 1.097}
{"bond": "C8-H35", "length_angstrom": 1.092}
{"bond": "C8-H36", "length_angstrom": 1.092}
{"bond": "C9-H37", "length_angstrom": 1.091}
{"bond": "C9-H38", "length_angstrom": 1.094}
{"bond": "C12-H39", "length_angstrom": 1.088}
{"bond": "C12-H40", "length_angstrom": 1.092}
{"bond": "C12-H41", "length_angstrom": 1.090}
{"bond": "C13-H42", "length_angstrom": 1.090}
{"bond": "C13-H43", "length_angstrom": 1.087}
{"bond": "C13-H44", "length_angstrom": 1.091}
{"bond": "C14-H45", "length_angstrom": 1.094}
{"bond": "C14-H46", "length_angstrom": 1.097}
{"bond": "C15-H47", "length_angstrom": 1.087}
{"bond": "C15-H48", "length_angstrom": 1.092}
{"bond": "C16-H49", "length_angstrom": 1.094}
{"bond": "C16-H50", "length_angstrom": 1.091}
{"bond": "C17-H51", "length_angstrom": 1.092}
{"bond": "C17-H52", "length_angstrom": 1.095}
{"bond": "C18-H53", "length_angstrom": 1.098}
{"bond": "C19-H54", "length_angstrom": 1.091}
{"bond": "C19-H55", "length_angstrom": 1.089}
{"bond": "C20-H56", "length_angstrom": 1.088}
{"bond": "C22-H57", "length_angstrom": 1.090}
{"bond": "C22-H58", "length_angstrom": 1.090}

{"angle": "C1-C2-C3", "value_degrees": 110.4}
{"angle": "C1-C2-C7", "value_degrees": 112.2}
{"angle": "C3-C2-C7", "value_degrees": 113.0}
{"angle": "C2-C3-C4", "value_degrees": 115.1}
{"angle": "C3-C4-C5", "value_degrees": 112.3}
{"angle": "C4-C5-O6", "value_degrees": 112.9}
{"angle": "C2-C7-C8", "value_degrees": 110.3}
{"angle": "C2-C7-C22", "value_degrees": 112.3}
{"angle": "C8-C7-C22", "value_degrees": 115.6}
{"angle": "C7-C8-C9", "value_degrees": 117.4}
{"angle": "C8-C9-C10", "value_degrees": 119.0}
{"angle": "C9-C10-P11", "value_degrees": 106.7}
{"angle": "C9-C10-C14", "value_degrees": 105.0}
{"angle": "C9-C10-C18", "value_degrees": 110.4}

C[C@H](CCCO)[C@H]1CC[C@@]2(P(C)C)CCCC[C@H]2C[C@H](Cl)C1

{"bond": "C1-C2", "length_angstrom": 1.526}
{"bond": "C2-C3", "length_angstrom": 1.532}
{"bond": "C3-C4", "length_angstrom": 1.528}
{"bond": "C4-C5", "length_angstrom": 1.515}
{"bond": "C5-O6", "length_angstrom": 1.426}
{"bond": "C2-C7", "length_angstrom": 1.546}
{"bond": "C7-C8", "length_angstrom": 1.534}
{"bond": "C8-C9", "length_angstrom": 1.539}
{"bond": "C9-C10", "length_angstrom": 1.541}
{"bond": "C10-P11", "length_angstrom": 1.892}
{"bond": "P11-C12", "length_angstrom": 1.841}
{"bond": "P11-C13", "length_angstrom": 1.839}
{"bond": "C10-C14", "length_angstrom": 1.552}
{"bond": "C14-C15", "length_angstrom": 1.525}
{"bond": "C15-C16", "length_angstrom": 1.522}
{"bond": "C16-C17", "length_angstrom": 1.524}
{"bond": "C17-C18", "length_angstrom": 1.540}
{"bond": "C18-C19", "length_angstrom": 1.543}
{"bond": "C19-C20", "length_angstrom": 1.529}
{"bond": "C20-Cl21", "length_angstrom": 1.815}
{"bond": "C20-C22", "length_angstrom": 1.520}
{"bond": "C22-C7", "length_angstrom": 1.538}
{"bond": "C18-C10", "length_angstrom": 1.555}
{"bond": "C1-H23", "length_angstrom": 1.088}
{"bond": "C1-H24", "length_angstrom": 1.089}
{"bond": "C1-H25", "length_angstrom": 1.091}
{"bond": "C2-H26", "length_angstrom": 1.093}
{"bond": "C3-H27", "length_angstrom": 1.096}
{"bond": "C3-H28", "length_angstrom": 1.093}
{"bond": "C4-H29", "length_angstrom": 1.092}
{"bond": "C4-H30", "length_angstrom": 1.091}
{"bond": "C5-H31", "length_angstrom": 1.096}
{"bond": "C5-H32", "length_angstrom": 1.093}
{"bond": "O6-H33", "length_angstrom": 0.958}
{"bond": "C7-H34", "length_angstrom": 1.087}
{"bond": "C8-H35", "length_angstrom": 1.094}
{"bond": "C8-H36", "length_angstrom": 1.094}
{"bond": "C9-H37", "length_angstrom": 1.093}
{"bond": "C9-H38", "length_angstrom": 1.090}
{"bond": "C12-H39", "length_angstrom": 1.090}
{"bond": "C12-H40", "length_angstrom": 1.091}
{"bond": "C12-H41", "length_angstrom": 1.089}
{"bond": "C13-H42", "length_angstrom": 1.090}
{"bond": "C13-H43", "length_angstrom": 1.089}
{"bond": "C13-H44", "length_angstrom": 1.090}
{"bond": "C14-H45", "length_angstrom": 1.096}
{"bond": "C14-H46", "length_angstrom": 1.094}
{"bond": "C15-H47", "length_angstrom": 1.092}
{"bond": "C15-H48", "length_angstrom": 1.091}
{"bond": "C16-H49", "length_angstrom": 1.091}
{"bond": "C16-H50", "length_angstrom": 1.093}
{"bond": "C17-H51", "length_angstrom": 1.092}
{"bond": "C17-H52", "length_angstrom": 1.093}
{"bond": "C18-H53", "length_angstrom": 1.088}
{"bond": "C19-H54", "length_angstrom": 1.093}
{"bond": "C19-H55", "length_angstrom": 1.091}
{"bond": "C20-H56", "length_angstrom": 1.083}
{"bond": "C22-H57", "length_angstrom": 1.092}
{"bond": "C22-H58", "length_angstrom": 1.091}

{"angle": "C1-C2-C3", "value_degrees": 111.1}
{"angle": "C1-C2-C7", "value_degrees": 114.5}
{"angle": "C3-C2-C7", "value_degrees": 110.2}
{"angle": "C2-C3-C4", "value_degrees": 116.5}
{"angle": "C3-C4-C5", "value_degrees": 115.4}
{"angle": "C4-C5-O6", "value_degrees": 109.2}
{"angle": "C2-C7-C8", "value_degrees": 110.0}
{"angle": "C2-C7-C22", "value_degrees": 111.5}
{"angle": "C8-C7-C22", "value_degrees": 115.6}
{"angle": "C7-C8-C9", "value_degrees": 120.3}
{"angle": "C8-C9-C10", "value_degrees": 122.3}
{"angle": "C9-C10-P11", "value_degrees": 114.6}
{"angle": "C9-C10-C14", "value_degrees": 104.8}
{"angle": "C9-C10-C18", "value_degrees": 113.8}

C[C@H](CCCO)[C@H]1CC[C@@]2(P(C)C)CCCC[C@@H]2C[C@@H](Cl)C1

{"bond": "C1-C2", "length_angstrom": 1.527}
{"bond": "C2-C3", "length_angstrom": 1.531}
{"bond": "C3-C4", "length_angstrom": 1.529}
{"bond": "C4-C5", "length_angstrom": 1.522}
{"bond": "C5-O6", "length_angstrom": 1.423}
{"bond": "C2-C7", "length_angstrom": 1.546}
{"bond": "C7-C8", "length_angstrom": 1.535}
{"bond": "C8-C9", "length_angstrom": 1.542}
{"bond": "C9-C10", "length_angstrom": 1.542}
{"bond": "C10-P11", "length_angstrom": 1.895}
{"bond": "P11-C12", "length_angstrom": 1.841}
{"bond": "P11-C13", "length_angstrom": 1.843}
{"bond": "C10-C14", "length_angstrom": 1.545}
{"bond": "C14-C15", "length_angstrom": 1.523}
{"bond": "C15-C16", "length_angstrom": 1.522}
{"bond": "C16-C17", "length_angstrom": 1.522}
{"bond": "C17-C18", "length_angstrom": 1.535}
{"bond": "C18-C19", "length_angstrom": 1.530}
{"bond": "C19-C20", "length_angstrom": 1.523}
{"bond": "C20-Cl21", "length_angstrom": 1.812}
{"bond": "C20-C22", "length_angstrom": 1.531}
{"bond": "C22-C7", "length_angstrom": 1.535}
{"bond": "C18-C10", "length_angstrom": 1.551}
{"bond": "C1-H23", "length_angstrom": 1.090}
{"bond": "C1-H24", "length_angstrom": 1.091}
{"bond": "C1-H25", "length_angstrom": 1.089}
{"bond": "C2-H26", "length_angstrom": 1.097}
{"bond": "C3-H27", "length_angstrom": 1.093}
{"bond": "C3-H28", "length_angstrom": 1.095}
{"bond": "C4-H29", "length_angstrom": 1.091}
{"bond": "C4-H30", "length_angstrom": 1.093}
{"bond": "C5-H31", "length_angstrom": 1.096}
{"bond": "C5-H32", "length_angstrom": 1.088}
{"bond": "O6-H33", "length_angstrom": 0.958}
{"bond": "C7-H34", "length_angstrom": 1.098}
{"bond": "C8-H35", "length_angstrom": 1.092}
{"bond": "C8-H36", "length_angstrom": 1.093}
{"bond": "C9-H37", "length_angstrom": 1.088}
{"bond": "C9-H38", "length_angstrom": 1.092}
{"bond": "C12-H39", "length_angstrom": 1.090}
{"bond": "C12-H40", "length_angstrom": 1.091}
{"bond": "C12-H41", "length_angstrom": 1.088}
{"bond": "C13-H42", "length_angstrom": 1.090}
{"bond": "C13-H43", "length_angstrom": 1.089}
{"bond": "C13-H44", "length_angstrom": 1.090}
{"bond": "C14-H45", "length_angstrom": 1.091}
{"bond": "C14-H46", "length_angstrom": 1.096}
{"bond": "C15-H47", "length_angstrom": 1.091}
{"bond": "C15-H48", "length_angstrom": 1.093}
{"bond": "C16-H49", "length_angstrom": 1.095}
{"bond": "C16-H50", "length_angstrom": 1.091}
{"bond": "C17-H51", "length_angstrom": 1.092}
{"bond": "C17-H52", "length_angstrom": 1.092}
{"bond": "C18-H53", "length_angstrom": 1.096}
{"bond": "C19-H54", "length_angstrom": 1.093}
{"bond": "C19-H55", "length_angstrom": 1.093}
{"bond": "C20-H56", "length_angstrom": 1.085}
{"bond": "C22-H57", "length_angstrom": 1.088}
{"bond": "C22-H58", "length_angstrom": 1.092}

{"angle": "C1-C2-C3", "value_degrees": 111.7}
{"angle": "C1-C2-C7", "value_degrees": 112.9}
{"angle": "C3-C2-C7", "value_degrees": 111.3}
{"angle": "C2-C3-C4", "value_degrees": 116.7}
{"angle": "C3-C4-C5", "value_degrees": 115.5}
{"angle": "C4-C5-O6", "value_degrees": 114.2}
{"angle": "C2-C7-C8", "value_degrees": 110.3}
{"angle": "C2-C7-C22", "value_degrees": 111.3}
{"angle": "C8-C7-C22", "value_degrees": 115.3}
{"angle": "C7-C8-C9", "value_degrees": 115.2}
{"angle": "C8-C9-C10", "value_degrees": 116.8}
{"angle": "C9-C10-P11", "value_degrees": 112.5}
{"angle": "C9-C10-C14", "value_degrees": 106.7}
{"angle": "C9-C10-C18", "value_degrees": 113.0}